# Computed electron affinities of radicals (gas phase, 298.15 K, ±0.5 kcal/mol)

radical: anion, electron affinity (kcal/mol)
CS(=O)[CH]C(=C=O)C1CCC1: CS(=O)[CH-]C(=C=O)C1CCC1, 39.5
[CH2]S(=O)CC(=C=O)C1CCC1: [CH2-]S(=O)CC(=C=O)C1CCC1, 45.8